Reaction enthalpies from bond strengths, computed (isolated molecules, 298.15 K, bond dissociation enthalpies in kcal/mol, machine-learned potential, ±0.5 kcal/mol)

CC(=O)COCN(C)C + O -> CN(C)COCO + CC=O
Broken: C-C in CC(=O)COCN(C)C 78.8, O-H in O 118.6
Formed: C-O in CN(C)COCO 98.6, C-H in CC=O 89.1
ΔH = 197.4 - 187.7 = 9.7 kcal/mol